Conformers of O=C(Nc1cccc(NC(F)(F)F)c1)Nc1cn[nH]n1, computed (isolated molecules, atoms numbered as in the SMILES, hydrogens last, from a machine-learned potential, ±0.4 kJ/mol)

conformer: shape, energy above the lowest (kJ/mol)
1: O1-C2-N3-C4 0°; C2-N3-C4-C5 -178°; C7-C8-N9-C10 26°; C8-N9-C10-F11 169°; O1-C2-N15-C16 179°; hydrogen bond N3-H···N20 1.93 Å, 0.00
2: O1-C2-N3-C4 -1°; C2-N3-C4-C5 -2°; C7-C8-N9-C10 -159°; C8-N9-C10-F11 50°; O1-C2-N15-C16 178°; hydrogen bond N3-H···N20 1.93 Å, 2.62
3: O1-C2-N3-C4 0°; C2-N3-C4-C5 180°; C7-C8-N9-C10 -160°; C8-N9-C10-F11 51°; O1-C2-N15-C16 180°; hydrogen bond N3-H···N20 1.93 Å, 4.33
4: O1-C2-N3-C4 0°; C2-N3-C4-C5 -174°; C7-C8-N9-C10 25°; C8-N9-C10-F11 -71°; O1-C2-N15-C16 0°, 8.93
5: O1-C2-N3-C4 -2°; C2-N3-C4-C5 12°; C7-C8-N9-C10 158°; C8-N9-C10-F11 71°; O1-C2-N15-C16 0°, 11.55